Calculated acidities (isolated molecules, 298.15 K, from a machine-learned potential, ±0.5 kcal/mol):

**CC(C)C1CCN(O)CC1**

ion formed: atom; deprotonation enthalpy (kcal/mol)
CC(C)C1CCN([O-])CC1: O; 374.9

**COC1CN(CN)CCO1**

COC1CN(C[NH-])CCO1: N; 386.2